**Calculated geometry (isolated molecules, Å, at the energy minimum)**

CC(=O)Nc1ccc(F)c(C(=O)CCO)c1F, C11H11F2NO3

Rotational constants (GHz): 0.941, 0.240, 0.197

28
CC(=O)Nc1ccc(F)c(C(=O)CCO)c1F
C -0.0123 -1.3469 4.9124
C 0.8012 -1.3777 3.6430
O 1.9112 -1.8665 3.5892
N 0.1605 -0.8336 2.5576
C 0.6181 -0.7822 1.2375
C 1.8516 -1.2565 0.7919
C 2.1975 -1.1437 -0.5501
C 1.3208 -0.5539 -1.4350
F 1.6652 -0.4785 -2.7323
C 0.0765 -0.0690 -1.0452
C -0.9115 0.5476 -1.9947
O -2.0571 0.1496 -2.0115
C -0.4419 1.6916 -2.8551
C -1.5157 2.1659 -3.8175
O -2.6396 2.6990 -3.1475
C -0.2365 -0.2077 0.2985
F -1.4113 0.2623 0.7483
H -0.5769 -2.2755 4.9869
H -0.7102 -0.5128 4.9434
H 0.6676 -1.2904 5.7558
H -0.7578 -0.4547 2.7080
H 2.5251 -1.7088 1.4986
H 3.1429 -1.5177 -0.9118
H -0.1508 2.5031 -2.1820
H 0.4593 1.3876 -3.3886
H -1.1174 2.9659 -4.4376
H -1.8080 1.3424 -4.4741
H -3.0504 1.9611 -2.6884

CC[C@@H]1CC[C@@H]2OCNC[C@]2(Cc2cccc3nccnc23)CC1, C20H27N3O

Rotational constants (GHz): 0.321, 0.202, 0.133

51
CC[C@@H]1CC[C@@H]2OCNC[C@]2(Cc2cccc3nccnc23)CC1
C 3.1238 -0.2594 -3.3078
C 3.2152 -1.3068 -2.2058
C 2.4344 -0.9351 -0.9455
C 2.6394 -1.9930 0.1365
C 2.2332 -1.5688 1.5678
C 1.4553 -0.2547 1.6819
O 1.4790 0.2269 3.0299
C 0.6534 -0.5173 3.9116
N -0.7319 -0.5315 3.5333
C -0.8670 -1.0227 2.1661
C 0.0114 -0.2918 1.1359
C -0.4357 1.1817 0.9517
C -1.8689 1.3977 0.5417
C -2.8896 1.4083 1.4673
C -4.2414 1.5943 1.1046
C -4.5910 1.7856 -0.2049
C -3.5806 1.8115 -1.1904
N -3.9452 2.0253 -2.4865
C -2.9743 2.0610 -3.3647
C -1.6163 1.8998 -2.9996
N -1.2388 1.6890 -1.7634
C -2.2219 1.6266 -0.8224
C -0.0631 -1.0744 -0.1775
C 0.9433 -0.7250 -1.2762
H 2.0990 -0.1320 -3.6546
H 3.7327 -0.5386 -4.1665
H 3.4755 0.7088 -2.9485
H 2.8474 -2.2687 -2.5770
H 4.2641 -1.4564 -1.9386
H 2.8569 0.0092 -0.5886
H 3.6938 -2.2747 0.1484
H 2.0943 -2.8929 -0.1587
H 1.6775 -2.3790 2.0417
H 3.1309 -1.4208 2.1692
H 2.0034 0.5141 1.1382
H 0.9989 -1.5532 3.9686
H 0.7688 -0.0482 4.8848
H -1.0979 0.4088 3.6084
H -1.9139 -0.9836 1.8658
H -0.5853 -2.0790 2.1788
H 0.2147 1.6391 0.2063
H -0.2583 1.7039 1.8935
H -2.6569 1.2773 2.5156
H -4.9994 1.5866 1.8751
H -5.6145 1.9308 -0.5180
H -3.2426 2.2273 -4.4005
H -0.8414 1.9532 -3.7550
H -1.0694 -0.9503 -0.5884
H 0.0272 -2.1384 0.0574
H 0.6993 -1.3673 -2.1295
H 0.7727 0.2968 -1.6120

CC[C@@H]1CC[C@H]2OCNC[C@]2(Cc2cccc3nccnc23)CC1, C20H27N3O

Rotational constants (GHz): 0.416, 0.154, 0.125

51
CC[C@@H]1CC[C@H]2OCNC[C@]2(Cc2cccc3nccnc23)CC1
C -4.5080 -0.1491 -2.8627
C -3.2266 0.5324 -3.3243
C -2.2118 0.8024 -2.2095
C -1.1898 1.8252 -2.7088
C -0.0508 2.1736 -1.7542
C 0.8750 0.9899 -1.5291
O 2.2263 1.4293 -1.4669
C 3.0887 0.2978 -1.5924
N 2.9082 -0.7074 -0.5886
C 1.5111 -1.0971 -0.4469
C 0.5572 0.1034 -0.3109
C 0.8452 0.8966 0.9879
C 0.5196 0.1857 2.2759
C -0.7169 0.3199 2.8685
C -1.0549 -0.3349 4.0729
C -0.1436 -1.1313 4.7121
C 1.1481 -1.2787 4.1618
N 2.0487 -2.0601 4.8228
C 3.2400 -2.1559 4.2874
C 3.5904 -1.4815 3.0938
N 2.7436 -0.7269 2.4375
C 1.4863 -0.6165 2.9526
C -0.9029 -0.3771 -0.3307
C -1.5988 -0.5054 -1.6913
H -5.2010 -0.2761 -3.6932
H -5.0087 0.4484 -2.0999
H -4.3201 -1.1357 -2.4418
H -2.7433 -0.0690 -4.1002
H -3.4860 1.4844 -3.7942
H -2.7542 1.2550 -1.3685
H -0.7550 1.4544 -3.6438
H -1.7302 2.7396 -2.9650
H 0.5490 2.9737 -2.1893
H -0.4501 2.5555 -0.8123
H 0.7968 0.3448 -2.4173
H 2.9067 -0.1539 -2.5751
H 4.1029 0.6845 -1.5493
H 3.2367 -0.3815 0.3125
H 1.4194 -1.7643 0.4104
H 1.2167 -1.6685 -1.3341
H 1.8885 1.2022 0.9937
H 0.2492 1.8103 0.9615
H -1.4551 0.9578 2.4009
H -2.0423 -0.1964 4.4903
H -0.3679 -1.6467 5.6345
H 3.9682 -2.7756 4.7953
H 4.5897 -1.5783 2.6872
H -1.5127 0.2991 0.2730
H -0.9416 -1.3403 0.1861
H -0.9327 -0.9299 -2.4485
H -2.4070 -1.2278 -1.5700

C#C/C=C/Oc1ccccc1, C10H8O

Rotational constants (GHz): 3.946, 0.476, 0.432

19
C#C/C=C/Oc1ccccc1
C -0.8983 4.9448 0.1881
C -0.5758 3.9140 -0.3526
C -0.2083 2.7147 -1.0207
C 0.1136 1.6073 -0.3445
O 0.5441 0.4977 -1.0003
C 0.3680 -0.7122 -0.3684
C -0.6968 -0.9575 0.4895
C -0.8190 -2.2168 1.0709
C 0.1003 -3.2183 0.7886
C 1.1507 -2.9597 -0.0883
C 1.2908 -1.7073 -0.6682
H -1.1791 5.8495 0.6667
H -0.1817 2.7068 -2.1016
H 0.0977 1.5495 0.7365
H -1.4298 -0.1888 0.6861
H -1.6458 -2.4122 1.7387
H -0.0020 -4.1934 1.2412
H 1.8693 -3.7337 -0.3163
H 2.1019 -1.4843 -1.3454

C[C@@H](c1ccccc1)[C@@H]1CCCc2scnc2C1, C16H19NS

Rotational constants (GHz): 0.921, 0.186, 0.174

37
C[C@@H](c1ccccc1)[C@@H]1CCCc2scnc2C1
C 2.2875 1.0755 -0.9143
C 0.7987 1.1441 -0.5582
C -0.0133 1.1454 -1.8350
C -0.0241 0.0309 -2.6772
C -0.7498 0.0393 -3.8622
C -1.4774 1.1671 -4.2306
C -1.4715 2.2835 -3.4039
C -0.7441 2.2686 -2.2171
C 0.3471 0.0219 0.4034
C -1.1422 0.1935 0.7226
C -1.8504 -0.9707 1.4123
C -1.4460 -1.2121 2.8659
C -0.0600 -1.7586 3.0010
S 0.2884 -3.2089 3.8515
C 1.9507 -3.0246 3.4677
N 2.2374 -1.9727 2.7576
C 1.0980 -1.2454 2.4864
C 1.2149 0.0041 1.6682
H 2.5132 1.7902 -1.7045
H 2.5525 0.0812 -1.2775
H 2.9257 1.3066 -0.0647
H 0.6122 2.0993 -0.0546
H 0.5394 -0.8530 -2.4073
H -0.7459 -0.8335 -4.5004
H -2.0414 1.1737 -5.1524
H -2.0322 3.1656 -3.6798
H -0.7453 3.1413 -1.5760
H 0.4872 -0.9355 -0.1120
H -1.2604 1.0967 1.3334
H -1.6709 0.3869 -0.2117
H -2.9229 -0.7666 1.3924
H -1.6933 -1.8882 0.8398
H -2.1523 -1.9017 3.3290
H -1.5218 -0.2715 3.4203
H 2.6848 -3.7414 3.8000
H 2.2667 0.0901 1.4103
H 0.9607 0.8787 2.2778

C[C@@H](c1ccccc1)[C@H]1CCCc2scnc2C1, C16H19NS

Rotational constants (GHz): 0.632, 0.292, 0.224

37
C[C@@H](c1ccccc1)[C@H]1CCCc2scnc2C1
C -1.2195 1.6399 1.5025
C -0.5497 0.7472 0.4561
C -0.4675 1.4647 -0.8740
C 0.1899 2.6929 -0.9822
C 0.2711 3.3548 -2.2012
C -0.3058 2.7975 -3.3384
C -0.9617 1.5767 -3.2437
C -1.0409 0.9181 -2.0199
C 0.8469 0.2671 0.8979
C 0.8871 -0.2846 2.3287
C -0.0194 -1.4708 2.6543
C 0.4028 -2.7877 2.0030
C 0.1949 -2.8127 0.5201
S -0.6984 -4.0553 -0.2591
C -0.4030 -3.3060 -1.7743
N 0.2994 -2.2120 -1.7187
C 0.6446 -1.9208 -0.4162
C 1.4620 -0.6964 -0.1279
H -2.1447 2.0535 1.1039
H -0.5735 2.4744 1.7791
H -1.4588 1.0886 2.4106
H -1.1810 -0.1336 0.3074
H 0.6437 3.1400 -0.1068
H 0.7830 4.3052 -2.2637
H -0.2414 3.3098 -4.2876
H -1.4084 1.1318 -4.1219
H -1.5363 -0.0417 -1.9585
H 1.4945 1.1512 0.9043
H 1.9206 -0.5704 2.5496
H 0.6483 0.5274 3.0172
H -0.0080 -1.6136 3.7368
H -1.0536 -1.2514 2.3796
H -0.1537 -3.6085 2.4566
H 1.4593 -2.9710 2.2221
H -0.7824 -3.7286 -2.6913
H 1.6082 -0.1795 -1.0753
H 2.4514 -0.9963 0.2308